Conformers of N#C[C@](O)(CO)COc1ccccc1 (calculated, gas phase, atoms numbered as in the SMILES, hydrogens last, ±0.4 kJ/mol)

conformer	shape	relative energy (kJ/mol)
1	C2-C3-O4-H15 78°; C2-C3-C5-O6 178°; C3-C5-O6-H18 -58°; C2-C3-C7-O8 -69°; C3-C7-O8-C9 -177°	0.00
2	C2-C3-O4-H15 -78°; C2-C3-C5-O6 67°; C3-C5-O6-H18 -79°; C2-C3-C7-O8 60°; C3-C7-O8-C9 -179°; hydrogen bond O4-H···O6 2.22 Å	2.64